# Conformers (calculated, isolated molecules, atoms numbered as in the SMILES, hydrogens last, machine-learned potential, ±0.004 eV)

## CC(=O)C[C@H](Cl)C1CCC1

| conformer | shape | relative energy (eV) |
| --- | --- | --- |
| 1 | C1-C2-C4-C5 121°; C2-C4-C5-Cl6 -66°; C4-C5-C7-C8 -70° | 0.000 |
| 2 | C1-C2-C4-C5 -171°; C2-C4-C5-Cl6 -167°; C4-C5-C7-C8 64° | 0.017 |
| 3 | C1-C2-C4-C5 -157°; C2-C4-C5-Cl6 -161°; C4-C5-C7-C8 -71° | 0.025 |
| 4 | C1-C2-C4-C5 123°; C2-C4-C5-Cl6 -65°; C4-C5-C7-C8 172° | 0.029 |
| 5 | C1-C2-C4-C5 -43°; C2-C4-C5-Cl6 -59°; C4-C5-C7-C8 -69° | 0.041 |

## CC(=O)CC(Cl)CC(C)=O

| conformer | shape | relative energy (eV) |
| --- | --- | --- |
| 1 | C1-C2-C4-C5 158°; C2-C4-C5-Cl6 179°; C4-C5-C7-C8 -52°; C5-C7-C8-C9 -113° | 0.000 |
| 2 | C1-C2-C4-C5 -157°; C2-C4-C5-Cl6 -158°; C4-C5-C7-C8 -55°; C5-C7-C8-C9 -91° | 0.011 |
| 3 | C1-C2-C4-C5 -157°; C2-C4-C5-Cl6 69°; C4-C5-C7-C8 69°; C5-C7-C8-C9 -179° | 0.052 |
| 4 | C1-C2-C4-C5 -45°; C2-C4-C5-Cl6 -61°; C4-C5-C7-C8 -73°; C5-C7-C8-C9 176° | 0.057 |

## CC(=O)C[C@H](Cl)CC=O

| conformer | shape | relative energy (eV) |
| --- | --- | --- |
| 1 | C1-C2-C4-C5 -113°; C2-C4-C5-Cl6 65°; C4-C5-C7-C8 -65°; C5-C7-C8-O9 -7° | 0.000 |
| 2 | C1-C2-C4-C5 160°; C2-C4-C5-Cl6 -69°; C4-C5-C7-C8 -69°; C5-C7-C8-O9 0° | 0.019 |
| 3 | C1-C2-C4-C5 -174°; C2-C4-C5-Cl6 -168°; C4-C5-C7-C8 -178°; C5-C7-C8-O9 -145° | 0.024 |
| 4 | C1-C2-C4-C5 -153°; C2-C4-C5-Cl6 63°; C4-C5-C7-C8 -65°; C5-C7-C8-O9 -1° | 0.024 |
| 5 | C1-C2-C4-C5 90°; C2-C4-C5-Cl6 177°; C4-C5-C7-C8 -85°; C5-C7-C8-O9 -12° | 0.031 |